Conformers (calculated, isolated molecules, atoms numbered as in the SMILES, hydrogens last, machine-learned potential, ±0.4 kJ/mol)

**CC(=O)NCC(C)(C)C=O**

conformer: shape | relative energy (kJ/mol)
1: C1-C2-N4-C5 -179°; C2-N4-C5-C6 -102°; N4-C5-C6-C7 -180°; C5-C6-C9-O10 0° | 0.00
2: C1-C2-N4-C5 172°; C2-N4-C5-C6 -90°; N4-C5-C6-C7 -62°; C5-C6-C9-O10 -114° | 7.65
3: C1-C2-N4-C5 -178°; C2-N4-C5-C6 91°; N4-C5-C6-C7 -176°; C5-C6-C9-O10 116° | 8.75
4: C1-C2-N4-C5 -177°; C2-N4-C5-C6 -98°; N4-C5-C6-C7 64°; C5-C6-C9-O10 5° | 12.57

**CC(=O)NCC(C)(C)Cc1ccccc1**

1: C1-C2-N4-C5 -174°; C2-N4-C5-C6 -101°; N4-C5-C6-C7 178°; C5-C6-C9-C10 -55°; C6-C9-C10-C11 -81° | 0.00
2: C1-C2-N4-C5 -175°; C2-N4-C5-C6 -101°; N4-C5-C6-C7 180°; C5-C6-C9-C10 -52°; C6-C9-C10-C11 -79° | 0.04
3: C1-C2-N4-C5 -177°; C2-N4-C5-C6 -104°; N4-C5-C6-C7 -60°; C5-C6-C9-C10 178°; C6-C9-C10-C11 -91° | 0.05
4: C1-C2-N4-C5 -177°; C2-N4-C5-C6 -102°; N4-C5-C6-C7 -180°; C5-C6-C9-C10 -177°; C6-C9-C10-C11 -88° | 1.11
5: C1-C2-N4-C5 179°; C2-N4-C5-C6 -102°; N4-C5-C6-C7 61°; C5-C6-C9-C10 -60°; C6-C9-C10-C11 -87° | 3.52

**CC(=O)NCC(C)(C)N**

1: C1-C2-N4-C5 -174°; C2-N4-C5-C6 117°; N4-C5-C6-C7 -61°; C5-C6-N9-H22 -170° | 0.00
2: C1-C2-N4-C5 -170°; C2-N4-C5-C6 109°; N4-C5-C6-C7 -60°; C5-C6-N9-H22 74° | 0.13
3: C1-C2-N4-C5 171°; C2-N4-C5-C6 -89°; N4-C5-C6-C7 -69°; C5-C6-N9-H22 168° | 6.20
4: C1-C2-N4-C5 -180°; C2-N4-C5-C6 -100°; N4-C5-C6-C7 58°; C5-C6-N9-H22 -69° | 7.20
5: C1-C2-N4-C5 180°; C2-N4-C5-C6 -101°; N4-C5-C6-C7 61°; C5-C6-N9-H22 -61° | 7.67

**CC(=O)NCC(C)(C)N(C)C**

1: C1-C2-N4-C5 179°; C2-N4-C5-C6 -149°; N4-C5-C6-C7 69°; C5-C6-N9-C10 168° | 0.00
2: C1-C2-N4-C5 -174°; C2-N4-C5-C6 131°; N4-C5-C6-C7 -67°; C5-C6-N9-C10 -167° | 0.02
3: C1-C2-N4-C5 180°; C2-N4-C5-C6 -100°; N4-C5-C6-C7 -66°; C5-C6-N9-C10 -75° | 9.74
4: C1-C2-N4-C5 8°; C2-N4-C5-C6 -167°; N4-C5-C6-C7 69°; C5-C6-N9-C10 -63° | 12.62